Bond strengths (calculated, gas phase, 298.15 K, some bonds left out, ±2 kJ/mol):

CC(=O)OCS(C)=O:

{"bond": "C-S", "radicals_formed": "[CH2]OC(C)=O + C[S]=O", "bond_dissociation_enthalpy_kj_per_mol": 208.0}
{"bond": "C-S", "radicals_formed": "CC(=O)OC[S]=O + [CH3]", "bond_dissociation_enthalpy_kj_per_mol": 227.3}
{"bond": "C-O", "radicals_formed": "CC([O])=O + [CH2]S(C)=O", "bond_dissociation_enthalpy_kj_per_mol": 354.6}
{"bond": "C-C", "radicals_formed": "[CH3] + CS(=O)CO[C]=O", "bond_dissociation_enthalpy_kj_per_mol": 397.1}
{"bond": "C-H", "radicals_formed": "CC(=O)O[CH]S(C)=O + [H]", "bond_dissociation_enthalpy_kj_per_mol": 410.0}
{"bond": "C-H", "radicals_formed": "[CH2]C(=O)OCS(C)=O + [H]", "bond_dissociation_enthalpy_kj_per_mol": 412.1}
{"bond": "C-H", "radicals_formed": "[CH2]S(=O)COC(C)=O + [H]", "bond_dissociation_enthalpy_kj_per_mol": 422.3}

CSc1noc(S(=O)(=O)c2cncc(CCO)c2)n1:

{"bond": "C-S", "radicals_formed": "[CH3] + O=S(=O)(c1cncc(CCO)c1)c1nc([S])no1", "bond_dissociation_enthalpy_kj_per_mol": 309.9}
{"bond": "C-C", "radicals_formed": "[CH2]c1cncc(S(=O)(=O)c2nc(SC)no2)c1 + [CH2]O", "bond_dissociation_enthalpy_kj_per_mol": 317.7}
{"bond": "C-S", "radicals_formed": "CSc1n[c]on1 + O=[S](=O)c1cncc(CCO)c1", "bond_dissociation_enthalpy_kj_per_mol": 324.5}
{"bond": "C-S", "radicals_formed": "CSc1noc([S](=O)=O)n1 + OCCc1c[c]cnc1", "bond_dissociation_enthalpy_kj_per_mol": 353.8}
{"bond": "C-H", "radicals_formed": "CSc1noc(S(=O)(=O)c2cncc([CH]CO)c2)n1 + [H]", "bond_dissociation_enthalpy_kj_per_mol": 379.8}
{"bond": "C-O", "radicals_formed": "[CH2]Cc1cncc(S(=O)(=O)c2nc(SC)no2)c1 + [OH]", "bond_dissociation_enthalpy_kj_per_mol": 397.7}
{"bond": "C-S", "radicals_formed": "C[S] + O=S(=O)(c1cncc(CCO)c1)c1n[c]no1", "bond_dissociation_enthalpy_kj_per_mol": 397.8}
{"bond": "C-H", "radicals_formed": "CSc1noc(S(=O)(=O)c2cncc(C[CH]O)c2)n1 + [H]", "bond_dissociation_enthalpy_kj_per_mol": 398.6}
{"bond": "C-H", "radicals_formed": "[CH2]Sc1noc(S(=O)(=O)c2cncc(CCO)c2)n1 + [H]", "bond_dissociation_enthalpy_kj_per_mol": 404.5}
{"bond": "C-C", "radicals_formed": "CSc1noc(S(=O)(=O)c2c[c]cnc2)n1 + [CH2]CO", "bond_dissociation_enthalpy_kj_per_mol": 442.1}
{"bond": "O-H", "radicals_formed": "CSc1noc(S(=O)(=O)c2cncc(CC[O])c2)n1 + [H]", "bond_dissociation_enthalpy_kj_per_mol": 442.4}
{"bond": "C-H", "radicals_formed": "CSc1noc(S(=O)(=O)c2cn[c]c(CCO)c2)n1 + [H]", "bond_dissociation_enthalpy_kj_per_mol": 453.1}
{"bond": "C-H", "radicals_formed": "CSc1noc(S(=O)(=O)c2[c]ncc(CCO)c2)n1 + [H]", "bond_dissociation_enthalpy_kj_per_mol": 456.9}
{"bond": "C-H", "radicals_formed": "CSc1noc(S(=O)(=O)c2[c]c(CCO)cnc2)n1 + [H]", "bond_dissociation_enthalpy_kj_per_mol": 477.4}

NC(=O)C1CCC(F)CC1:

{"bond": "C-C", "radicals_formed": "N[C]=O + FC1CC[CH]CC1", "bond_dissociation_enthalpy_kj_per_mol": 361.5}
{"bond": "C-H", "radicals_formed": "NC(=O)[C]1CCC(F)CC1 + [H]", "bond_dissociation_enthalpy_kj_per_mol": 386.9}
{"bond": "C-N", "radicals_formed": "[NH2] + O=[C]C1CCC(F)CC1", "bond_dissociation_enthalpy_kj_per_mol": 411.3}
{"bond": "C-H", "radicals_formed": "NC(=O)C1CC[C](F)CC1 + [H]", "bond_dissociation_enthalpy_kj_per_mol": 412.5}
{"bond": "C-H", "radicals_formed": "NC(=O)C1[CH]CC(F)CC1 + [H]", "bond_dissociation_enthalpy_kj_per_mol": 417.6}
{"bond": "C-H", "radicals_formed": "NC(=O)C1C[CH]C(F)CC1 + [H]", "bond_dissociation_enthalpy_kj_per_mol": 420.3}
{"bond": "N-H", "radicals_formed": "[NH]C(=O)C1CCC(F)CC1 + [H]", "bond_dissociation_enthalpy_kj_per_mol": 468.6}
{"bond": "C-F", "radicals_formed": "NC(=O)C1CC[CH]CC1 + [F]", "bond_dissociation_enthalpy_kj_per_mol": 483.5}

CSCC(=O)N(C)CC(F)(F)F:

{"bond": "C-S", "radicals_formed": "C[S] + [CH2]C(=O)N(C)CC(F)(F)F", "bond_dissociation_enthalpy_kj_per_mol": 293.2}
{"bond": "C-S", "radicals_formed": "[CH3] + CN(CC(F)(F)F)C(=O)C[S]", "bond_dissociation_enthalpy_kj_per_mol": 317.4}
{"bond": "C-C", "radicals_formed": "[CH2]SC + CN([C]=O)CC(F)(F)F", "bond_dissociation_enthalpy_kj_per_mol": 331.7}
{"bond": "C-H", "radicals_formed": "CS[CH]C(=O)N(C)CC(F)(F)F + [H]", "bond_dissociation_enthalpy_kj_per_mol": 365.7}
{"bond": "C-N", "radicals_formed": "CSCC(=O)[N]CC(F)(F)F + [CH3]", "bond_dissociation_enthalpy_kj_per_mol": 375.7}
{"bond": "C-N", "radicals_formed": "C[N]C(=O)CSC + [CH2]C(F)(F)F", "bond_dissociation_enthalpy_kj_per_mol": 377.8}
{"bond": "C-N", "radicals_formed": "CSC[C]=O + C[N]CC(F)(F)F", "bond_dissociation_enthalpy_kj_per_mol": 381.6}
{"bond": "C-C", "radicals_formed": "[CH2]N(C)C(=O)CSC + F[C](F)F", "bond_dissociation_enthalpy_kj_per_mol": 384.1}
{"bond": "C-H", "radicals_formed": "[CH2]N(CC(F)(F)F)C(=O)CSC + [H]", "bond_dissociation_enthalpy_kj_per_mol": 394.8}
{"bond": "C-H", "radicals_formed": "[CH2]SCC(=O)N(C)CC(F)(F)F + [H]", "bond_dissociation_enthalpy_kj_per_mol": 396.5}
{"bond": "C-H", "radicals_formed": "CSCC(=O)N(C)[CH]C(F)(F)F + [H]", "bond_dissociation_enthalpy_kj_per_mol": 399.2}
{"bond": "C-F", "radicals_formed": "CSCC(=O)N(C)C[C](F)F + [F]", "bond_dissociation_enthalpy_kj_per_mol": 532.6}

N#CCc1c[nH]c2ccccc12:

{"bond": "C-H", "radicals_formed": "N#C[CH]c1c[nH]c2ccccc12 + [H]", "bond_dissociation_enthalpy_kj_per_mol": 335.1}
{"bond": "N-H", "radicals_formed": "N#CCC1=C[N]c2ccccc21 + [H]", "bond_dissociation_enthalpy_kj_per_mol": 385.5}
{"bond": "C-C", "radicals_formed": "[CH2]C#N + [c]1c[nH]c2ccccc12", "bond_dissociation_enthalpy_kj_per_mol": 429.5}
{"bond": "C-C", "radicals_formed": "[C]#N + [CH2]c1c[nH]c2ccccc12", "bond_dissociation_enthalpy_kj_per_mol": 448.6}
{"bond": "C-H", "radicals_formed": "N#CCc1c[nH]c2c[c]ccc12 + [H]", "bond_dissociation_enthalpy_kj_per_mol": 473.0}
{"bond": "C-H", "radicals_formed": "N#CCc1c[nH]c2cc[c]cc12 + [H]", "bond_dissociation_enthalpy_kj_per_mol": 473.9}
{"bond": "C-H", "radicals_formed": "N#CCc1c[nH]c2ccc[c]c12 + [H]", "bond_dissociation_enthalpy_kj_per_mol": 474.9}
{"bond": "C-H", "radicals_formed": "N#CCc1c[nH]c2[c]cccc12 + [H]", "bond_dissociation_enthalpy_kj_per_mol": 475.4}
{"bond": "C-H", "radicals_formed": "N#CCc1[c][nH]c2ccccc12 + [H]", "bond_dissociation_enthalpy_kj_per_mol": 500.0}

O=Cc1ccc2cc(S)oc2c1:

{"bond": "S-H", "radicals_formed": "O=Cc1ccc2cc([S])oc2c1 + [H]", "bond_dissociation_enthalpy_kj_per_mol": 310.9}
{"bond": "C-H", "radicals_formed": "O=[C]c1ccc2cc(S)oc2c1 + [H]", "bond_dissociation_enthalpy_kj_per_mol": 380.8}
{"bond": "C-S", "radicals_formed": "O=Cc1ccc2c[c]oc2c1 + [SH]", "bond_dissociation_enthalpy_kj_per_mol": 395.8}
{"bond": "C-C", "radicals_formed": "[CH]=O + Sc1cc2cc[c]cc2o1", "bond_dissociation_enthalpy_kj_per_mol": 418.0}
{"bond": "C-H", "radicals_formed": "O=Cc1c[c]c2cc(S)oc2c1 + [H]", "bond_dissociation_enthalpy_kj_per_mol": 476.7}
{"bond": "C-H", "radicals_formed": "O=Cc1[c]cc2cc(S)oc2c1 + [H]", "bond_dissociation_enthalpy_kj_per_mol": 476.8}
{"bond": "C-H", "radicals_formed": "O=Cc1ccc2[c]c(S)oc2c1 + [H]", "bond_dissociation_enthalpy_kj_per_mol": 506.0}